A relaxed molecule: calculated positions (Å); atoms in the order of the SMILES, hydrogens last

23
C10H11FO
C 3.117 -2.182 0.120
C 1.762 -1.543 0.006
C 1.593 -0.309 -0.615
C 0.337 0.276 -0.732
C -0.793 -0.362 -0.217
C -2.144 0.212 -0.302
C -2.493 1.498 -0.175
C -1.561 2.614 0.142
O -2.255 3.550 0.881
F -1.116 3.217 -1.040
C -0.628 -1.617 0.382
C 0.627 -2.192 0.498
H 3.194 -3.050 -0.534
H 3.904 -1.483 -0.156
H 3.304 -2.522 1.138
H 2.456 0.201 -1.024
H 0.231 1.217 -1.254
H -2.943 -0.504 -0.457
H -3.532 1.788 -0.259
H -0.657 2.277 0.649
H -1.635 4.207 1.204
H -1.496 -2.137 0.767
H 0.730 -3.159 0.974

Bonds of each atom but hydrogen, with their lengths:
C1: C2 1.502, H13 1.090, H14 1.088, H15 1.089
C2: C1 1.502, C3 1.392, C12 1.397
C3: C2 1.392, C4 1.390, H16 1.083
C4: C3 1.390, C5 1.396, H17 1.081
C5: C4 1.396, C6 1.470, C11 1.400
C6: C5 1.470, C7 1.339, H18 1.084
C7: C6 1.339, C8 1.488, H19 1.082
C8: C7 1.488, O9 1.380, F10 1.400, H20 1.090
O9: C8 1.380, H21 0.959
F10: C8 1.400
C11: C5 1.400, C12 1.385, H22 1.083
C12: C2 1.397, C11 1.385, H23 1.083

Double bond: C6=C7
Aromatic bonds: C2:C3, C2:C12, C3:C4, C4:C5, C5:C11, C11:C12

SMILES: Cc1ccc(/C=C\[C@H](O)F)cc1